# Bond strengths of CCCCCNC(C)=O (computed, isolated molecules, 298.15 K, from a machine-learned potential, ±2 kJ/mol)

bond: radicals formed, bond dissociation enthalpy (kJ/mol)
C-C: [CH2]CCC + [CH2]NC(C)=O, 347.3
C-C: CCCCCN[C]=O + [CH3], 367.7
C-C: [CH2]C + [CH2]CCNC(C)=O, 369.7
C-C: [CH3] + [CH2]CCCNC(C)=O, 373.5
C-C: [CH2]CC + [CH2]CNC(C)=O, 374.9
C-H: CCCC[CH]NC(C)=O + [H], 390.5
C-N: [CH2]CCCC + CC([NH])=O, 400.2
C-N: CCCCC[NH] + C[C]=O, 403.1
C-H: [CH2]C(=O)NCCCCC + [H], 411.8
C-H: C[CH]CCCNC(C)=O + [H], 412.7
C-H: CCC[CH]CNC(C)=O + [H], 413.5
C-H: CC[CH]CCNC(C)=O + [H], 414.8
C-H: [CH2]CCCCNC(C)=O + [H], 423.6
N-H: CCCCC[N]C(C)=O + [H], 449.1